Geometry (calculated, isolated molecules, Å, at the energy minimum)

19
C6H10O3
H 1.062 -0.013 2.374
C 0.297 -0.524 -0.202
H -1.277 1.470 -1.509
H -2.476 0.330 -2.165
C 1.321 -1.624 -0.298
C 0.187 0.406 1.873
C -0.752 -0.588 -1.330
H 1.999 -1.550 0.549
H -0.266 2.147 0.669
H -2.301 0.557 -0.404
O -0.722 -1.478 -2.146
O 0.947 0.742 -0.261
H 1.886 -1.523 -1.221
H -0.549 0.715 2.609
O -0.417 -0.559 1.021
H 1.434 2.081 1.203
C -1.777 0.514 -1.357
H 0.827 -2.592 -0.295
C 0.577 1.489 0.891
SMILES: CC(=O)C1(C)OCCO1